Relaxed molecules: calculated positions (pm); atoms in the order of the SMILES, hydrogens last

C1: at (-265.1, -45.6, -194.1)
S2: at (-85.7, -40.1, -206.1)
C3: at (-40.9, -116.5, -47.6)
C4: at (107.6, -148.6, -55.6)
C5: at (159.0, -231.0, 59.2)
O6: at (89.1, -283.4, 142.7)
C7: at (-77.2, -30.2, 74.6)
C8: at (10.7, 89.5, 94.0)
C9: at (11.2, 208.2, 25.9)
C10: at (113.3, 297.2, 69.3)
C11: at (189.4, 244.3, 169.8)
S12: at (136.4, 87.2, 211.8)
H13: at (-302.7, 20.5, -116.4)
H14: at (-299.3, -147.3, -176.0)
H15: at (-303.8, -12.0, -290.1)
H16: at (-96.7, -210.0, -40.2)
H17: at (167.5, -57.2, -61.5)
H18: at (129.5, -204.9, -146.9)
H19: at (268.5, -243.8, 62.3)
H20: at (-72.2, -94.2, 162.7)
H21: at (-180.8, 2.4, 65.1)
H22: at (-58.9, 230.2, -53.1)
H23: at (129.2, 395.7, 28.5)
H24: at (272.0, 289.8, 221.7)

Bonds of each atom but hydrogen, with their lengths:
C1: S2 179.9, H13 108.7, H14 108.8, H15 108.8
S2: C1 179.9, C3 181.6
C3: S2 181.6, C4 152.1, C7 153.9, H16 109.1
C4: C3 152.1, C5 150.4, H17 109.4, H18 109.5
C5: C4 150.4, O6 120.8, H19 110.3
O6: C5 120.8
C7: C3 153.9, C8 149.8, H20 109.0, H21 109.0
C8: C7 149.8, C9 136.8, S12 172.3
C9: C8 136.8, C10 142.2, H22 107.9
C10: C9 142.2, C11 136.7, H23 107.8
C11: C10 136.7, S12 171.0, H24 107.6
S12: C8 172.3, C11 171.0

Double bond: C5=O6
Aromatic bonds: C8:C9, C8:S12, C9:C10, C10:C11, C11:S12

SMILES: CS[C@@H](CC=O)Cc1cccs1

---

C1: at (241.4, 78.7, -122.8)
O2: at (182.0, -31.7, -187.6)
C3: at (144.9, -133.1, -97.0)
C4: at (36.3, -92.9, -6.6)
C5: at (-52.3, -59.3, 68.2)
C6: at (-163.3, -16.4, 153.0)
C7: at (-258.3, 72.3, 73.9)
Cl8: at (-394.2, 124.9, 176.9)
H9: at (171.9, 126.1, -53.1)
H10: at (331.2, 48.3, -68.1)
H11: at (268.8, 149.8, -200.2)
H12: at (231.3, -164.5, -37.5)
H13: at (112.8, -217.6, -157.5)
H14: at (-217.5, -103.3, 190.4)
H15: at (-126.2, 38.3, 239.7)
H16: at (-300.6, 18.9, -10.5)
H17: at (-208.3, 161.8, 38.6)

Bonds of each atom but hydrogen, with their lengths:
C1: O2 141.1, H9 109.2, H10 109.5, H11 108.6
O2: C1 141.1, C3 140.9
C3: O2 140.9, C4 146.9, H12 109.5, H13 108.8
C4: C3 146.9, C5 120.7
C5: C4 120.7, C6 146.1
C6: C5 146.1, C7 152.1, H14 109.0, H15 109.0
C7: C6 152.1, Cl8 178.5, H16 108.5, H17 108.4
Cl8: C7 178.5

Triple bond: C4#C5

SMILES: COCC#CCCCl

---

C1: at (133.5, -339.4, 40.5)
C2: at (16.3, -276.8, 40.4)
C3: at (-1.9, -129.1, 22.8)
N4: at (-68.4, -74.9, 136.4)
C5: at (-113.0, 56.8, 135.3)
C6: at (-121.0, 136.8, 29.1)
O7: at (-168.7, 267.0, 50.2)
C8: at (-280.0, 298.4, -18.4)
F9: at (-309.5, 424.5, 7.7)
F10: at (-384.4, 222.8, 16.0)
F11: at (-264.0, 285.1, -150.2)
O12: at (126.9, -65.8, 5.3)
C13: at (152.1, -7.4, -113.9)
C14: at (287.2, 57.4, -112.9)
O15: at (75.1, -6.9, -206.3)
H16: at (138.7, -446.4, 53.9)
H17: at (226.1, -285.4, 27.2)
H18: at (-76.0, -331.7, 54.0)
H19: at (-60.9, -108.5, -66.4)
H20: at (-29.7, -104.7, 224.4)
H21: at (-146.4, 94.4, 230.9)
H22: at (-91.0, 114.0, -72.0)
H23: at (362.7, -14.3, -81.8)
H24: at (309.5, 95.7, -211.9)
H25: at (286.8, 138.8, -40.6)

Bonds of each atom but hydrogen, with their lengths:
C1: C2 132.9, H16 108.0, H17 108.0
C2: C1 132.9, C3 149.9, H18 108.3
C3: C2 149.9, N4 142.4, O12 144.6, H19 108.9
N4: C3 142.4, C5 139.1, H20 100.6
C5: N4 139.1, C6 133.2, H21 108.0
C6: C5 133.2, O7 140.3, H22 107.9
O7: C6 140.3, C8 134.5
C8: O7 134.5, F9 132.1, F10 133.4, F11 133.4
F9: C8 132.1
F10: C8 133.4
F11: C8 133.4
O12: C3 144.6, C13 135.1
C13: O12 135.1, C14 149.8, O15 120.3
C14: C13 149.8, H23 108.7, H24 108.5, H25 108.9
O15: C13 120.3

Double bonds: C1=C2, C5=C6, C13=O15

SMILES: C=C[C@@H](N/C=C/OC(F)(F)F)OC(C)=O

---

C1: at (-142.3, 406.4, 133.3)
O2: at (-97.7, 280.5, 81.4)
C3: at (-122.4, 175.5, 161.0)
O4: at (-178.4, 182.5, 267.1)
C5: at (-69.0, 49.4, 98.6)
N6: at (-88.8, -70.6, 177.5)
C7: at (44.0, -95.5, 198.4)
O8: at (103.3, -181.5, 257.8)
C9: at (84.5, 28.1, 115.8)
C10: at (169.4, 5.1, -8.6)
C11: at (109.2, -93.6, -104.8)
C12: at (43.1, -49.6, -219.4)
C13: at (-15.6, -140.3, -307.1)
C14: at (-8.7, -276.6, -280.9)
C15: at (57.2, -321.5, -166.9)
C16: at (115.7, -230.7, -79.5)
H17: at (-249.5, 403.9, 150.8)
H18: at (-117.3, 479.6, 57.4)
H19: at (-91.4, 428.6, 226.6)
H20: at (-102.9, 41.5, -4.8)
H21: at (-171.2, -107.1, 222.3)
H22: at (129.6, 104.0, 179.8)
H23: at (184.7, 100.8, -58.8)
H24: at (267.3, -30.1, 24.6)
H25: at (38.0, 56.5, -240.5)
H26: at (-66.1, -104.6, -395.8)
H27: at (-54.1, -347.4, -348.9)
H28: at (63.0, -427.4, -146.0)
H29: at (166.3, -266.1, 9.4)

Bonds of each atom but hydrogen, with their lengths:
C1: O2 143.3, H17 108.6, H18 108.4, H19 108.6
O2: C1 143.3, C3 134.1
C3: O2 134.1, O4 120.2, C5 150.5
O4: C3 120.2
C5: C3 150.5, N6 145.0, C9 155.9, H20 109.1
N6: C5 145.0, C7 136.7, H21 100.6
C7: N6 136.7, O8 120.2, C9 154.1
O8: C7 120.2
C9: C5 155.9, C7 154.1, C10 152.4, H22 109.0
C10: C9 152.4, C11 150.4, H23 109.1, H24 109.2
C11: C10 150.4, C12 139.4, C16 139.6
C12: C11 139.4, C13 139.2, H25 108.3
C13: C12 139.2, C14 139.0, H26 108.1
C14: C13 139.0, C15 139.1, H27 108.2
C15: C14 139.1, C16 138.9, H28 108.1
C16: C11 139.6, C15 138.9, H29 108.2

Double bonds: C3=O4, C7=O8
Aromatic bonds: C11:C12, C11:C16, C12:C13, C13:C14, C14:C15, C15:C16

SMILES: COC(=O)[C@@H]1NC(=O)[C@H]1Cc1ccccc1

---

C1: at (-138.3, 278.9, 31.1)
C2: at (-127.2, 155.5, 80.0)
C3: at (0.5, 77.3, 87.1)
C4: at (39.0, 57.5, 233.0)
O5: at (162.5, -9.5, 239.5)
C6: at (202.5, -31.6, 372.7)
C7: at (-13.2, -58.2, 17.1)
C8: at (-50.4, -50.5, -131.7)
C9: at (-75.8, -188.6, -183.9)
C10: at (-194.3, -231.8, -227.0)
C11: at (58.0, 20.8, -209.2)
C12: at (97.1, -16.4, -344.9)
O13: at (178.5, -52.7, -232.6)
H14: at (-52.3, 331.4, -8.6)
H15: at (-233.2, 330.5, 29.2)
H16: at (-215.8, 105.7, 118.7)
H17: at (80.4, 135.4, 40.6)
H18: at (46.1, 154.9, 283.1)
H19: at (-38.7, -0.9, 284.7)
H20: at (299.8, -79.7, 369.9)
H21: at (210.5, 62.7, 427.7)
H22: at (131.6, -96.5, 424.9)
H23: at (80.4, -113.0, 27.6)
H24: at (-90.3, -116.1, 68.8)
H25: at (-141.9, 8.7, -142.6)
H26: at (9.1, -256.1, -182.7)
H27: at (-208.1, -333.5, -260.8)
H28: at (-280.6, -166.6, -228.9)
H29: at (75.8, 123.7, -179.7)
H30: at (47.0, -99.3, -393.3)
H31: at (140.8, 58.1, -410.1)

Bonds of each atom but hydrogen, with their lengths:
C1: C2 133.2, H14 108.3, H15 108.0
C2: C1 133.2, C3 149.9, H16 108.8
C3: C2 149.9, C4 152.2, C7 153.1, H17 109.2
C4: C3 152.2, O5 140.7, H18 109.8, H19 110.1
O5: C4 140.7, C6 140.8
C6: O5 140.8, H20 108.6, H21 109.5, H22 109.4
C7: C3 153.1, C8 153.6, H23 109.0, H24 109.4
C8: C7 153.6, C9 149.8, C11 151.1, H25 109.5
C9: C8 149.8, C10 133.3, H26 108.5
C10: C9 133.3, H27 108.1, H28 108.2
C11: C8 151.1, C12 146.0, O13 143.1, H29 108.5
C12: C11 146.0, O13 143.4, H30 108.3, H31 108.2
O13: C11 143.1, C12 143.4

Double bonds: C1=C2, C9=C10

SMILES: C=C[C@@H](COC)C[C@H](C=C)[C@@H]1CO1

---

C1: at (-45.1, -265.5, 268.7)
N2: at (47.0, -203.3, 174.4)
C3: at (122.0, -302.9, 99.6)
C4: at (-18.3, -105.8, 97.2)
O5: at (-100.2, -145.0, -16.2)
C6: at (18.4, -67.9, -39.3)
C7: at (-0.7, 71.1, -87.8)
C8: at (108.1, 142.1, -138.7)
C9: at (92.8, 273.2, -181.0)
C10: at (-32.6, 334.0, -173.4)
C11: at (-49.0, 469.7, -216.7)
N12: at (-62.1, 579.5, -251.2)
C13: at (-142.2, 263.0, -123.9)
C14: at (-125.8, 132.1, -81.2)
H15: at (11.5, -326.7, 338.7)
H16: at (-97.1, -188.2, 325.0)
H17: at (-119.5, -328.6, 218.8)
H18: at (165.4, -373.0, 170.7)
H19: at (203.6, -255.9, 45.5)
H20: at (59.3, -358.9, 29.3)
H21: at (-66.7, -30.1, 158.1)
H22: at (98.0, -122.7, -88.2)
H23: at (205.1, 94.7, -144.9)
H24: at (176.9, 328.8, -220.0)
H25: at (-239.0, 310.7, -119.3)
H26: at (-209.9, 75.4, -44.0)

Bonds of each atom but hydrogen, with their lengths:
C1: N2 145.8, H15 108.9, H16 108.9, H17 109.6
N2: C1 145.8, C3 145.4, C4 140.5
C3: N2 145.4, H18 108.9, H19 108.6, H20 109.6
C4: N2 140.5, O5 145.3, C6 146.3, H21 108.5
O5: C4 145.3, C6 143.3
C6: C4 146.3, O5 143.3, C7 148.5, H22 108.3
C7: C6 148.5, C8 139.5, C14 139.3
C8: C7 139.5, C9 138.6, H23 108.1
C9: C8 138.6, C10 139.6, H24 108.1
C10: C9 139.6, C11 143.4, C13 139.7
C11: C10 143.4, N12 115.8
N12: C11 115.8
C13: C10 139.7, C14 138.7, H25 108.0
C14: C7 139.3, C13 138.7, H26 108.0

Triple bond: C11#N12
Aromatic bonds: C7:C8, C7:C14, C8:C9, C9:C10, C10:C13, C13:C14

SMILES: CN(C)[C@@H]1O[C@H]1c1ccc(C#N)cc1

---

N1: at (168.7, -264.8, -261.8)
C2: at (131.0, -146.2, -198.8)
C3: at (4.2, -91.4, -220.1)
C4: at (-35.0, 23.4, -153.0)
C5: at (50.7, 86.8, -63.4)
C6: at (6.6, 209.1, 13.6)
C7: at (-51.2, 166.3, 145.4)
O8: at (2.3, 178.7, 252.7)
O9: at (-172.6, 107.4, 129.4)
P10: at (-240.7, 13.3, 243.7)
O11: at (-376.9, -18.8, 208.1)
O12: at (-217.9, 89.6, 377.2)
O13: at (-140.1, -108.2, 252.8)
C14: at (176.8, 31.7, -41.8)
C15: at (216.9, -83.2, -108.5)
H16: at (268.1, -277.6, -270.4)
H17: at (121.3, -282.9, -348.6)
H18: at (-63.6, -139.3, -289.5)
H19: at (-133.8, 64.0, -170.4)
H20: at (-70.0, 263.2, -41.8)
H21: at (90.3, 275.3, 34.1)
H22: at (-128.9, 129.3, 378.4)
H23: at (-166.2, -180.4, 194.9)
H24: at (244.7, 79.0, 27.9)
H25: at (315.3, -124.6, -90.5)

Bonds of each atom but hydrogen, with their lengths:
N1: C2 139.5, H16 100.6, H17 100.5
C2: N1 139.5, C3 139.8, C15 139.6
C3: C2 139.8, C4 138.6, H18 108.2
C4: C3 138.6, C5 139.3, H19 108.2
C5: C4 139.3, C6 151.1, C14 139.3
C6: C5 151.1, C7 150.1, H20 108.9, H21 108.7
C7: C6 150.1, O8 120.5, O9 135.9
O8: C7 120.5
O9: C7 135.9, P10 163.0
P10: O9 163.0, O11 144.4, O12 155.4, O13 158.0
O11: P10 144.4
O12: P10 155.4, H22 97.5
O13: P10 158.0, H23 96.2
C14: C5 139.3, C15 138.8, H24 108.2
C15: C2 139.6, C14 138.8, H25 108.3

Double bonds: C7=O8, P10=O11
Aromatic bonds: C2:C3, C2:C15, C3:C4, C4:C5, C5:C14, C14:C15

SMILES: Nc1ccc(CC(=O)OP(=O)(O)O)cc1